**Enthalpies of homolysis, computed (isolated molecules, 298.15 K, machine-learned potential, ±0.6 kcal/mol)**

**N#Cc1cccc2cc(-c3ccccc3)[nH]c12**

bond: radicals formed; enthalpy of homolysis (kcal/mol)
C-C: [C]#N + [c]1cccc2cc(-c3ccccc3)[nH]c12; 136.7
C-C: N#Cc1cccc2c[c][nH]c12 + [c]1ccccc1; 126.8
C-H: N#Cc1[c]ccc2cc(-c3ccccc3)[nH]c12 + [H]; 114.8
C-H: N#Cc1c[c]cc2cc(-c3ccccc3)[nH]c12 + [H]; 113.6
C-H: N#Cc1cc[c]c2cc(-c3ccccc3)[nH]c12 + [H]; 113.4
C-H: N#Cc1cccc2[c]c(-c3ccccc3)[nH]c12 + [H]; 120.0
C-H: N#Cc1cccc2cc(-c3[c]cccc3)[nH]c12 + [H]; 111.8
C-H: N#Cc1cccc2cc(-c3c[c]ccc3)[nH]c12 + [H]; 112.9
C-H: N#Cc1cccc2cc(-c3cc[c]cc3)[nH]c12 + [H]; 113.2
N-H: N#Cc1cccc2c1[N]C(c1ccccc1)=C2 + [H]; 93.9

**N#Cc1cccc2cc(Br)[nH]c12**

C-C: [C]#N + Brc1cc2ccc[c]c2[nH]1; 136.1
C-Br: N#Cc1cccc2c[c][nH]c12 + [Br]; 86.5
C-H: N#Cc1[c]ccc2cc(Br)[nH]c12 + [H]; 114.9
C-H: N#Cc1c[c]cc2cc(Br)[nH]c12 + [H]; 113.8
C-H: N#Cc1cc[c]c2cc(Br)[nH]c12 + [H]; 113.6
C-H: N#Cc1cccc2[c]c(Br)[nH]c12 + [H]; 121.4
N-H: N#Cc1cccc2c1[N]C(Br)=C2 + [H]; 93.9

**N#Cc1cccc2cc(C(=O)O)[nH]c12**

C-C: [C]#N + O=C(O)c1cc2ccc[c]c2[nH]1; 135.5
C-C: N#Cc1cccc2c[c][nH]c12 + O=[C]O; 114.8
C-O: N#Cc1cccc2cc([C]=O)[nH]c12 + [OH]; 110.5
C-H: N#Cc1[c]ccc2cc(C(=O)O)[nH]c12 + [H]; 114.8
C-H: N#Cc1c[c]cc2cc(C(=O)O)[nH]c12 + [H]; 113.9
C-H: N#Cc1cc[c]c2cc(C(=O)O)[nH]c12 + [H]; 113.7
C-H: N#Cc1cccc2[c]c(C(=O)O)[nH]c12 + [H]; 121.2
O-H: N#Cc1cccc2cc(C([O])=O)[nH]c12 + [H]; 112.2
N-H: N#Cc1cccc2c1[N]C(C(=O)O)=C2 + [H]; 100.1

**N#Cc1cccc2cc(C(F)(F)F)[nH]c12**

C-C: [C]#N + FC(F)(F)c1cc2ccc[c]c2[nH]1; 134.9
C-C: N#Cc1cccc2c[c][nH]c12 + F[C](F)F; 114.6
C-F: N#Cc1cccc2cc([C](F)F)[nH]c12 + [F]; 117.0
C-H: N#Cc1[c]ccc2cc(C(F)(F)F)[nH]c12 + [H]; 114.9
C-H: N#Cc1c[c]cc2cc(C(F)(F)F)[nH]c12 + [H]; 113.9
C-H: N#Cc1cc[c]c2cc(C(F)(F)F)[nH]c12 + [H]; 113.8
C-H: N#Cc1cccc2[c]c(C(F)(F)F)[nH]c12 + [H]; 121.2
N-H: N#Cc1cccc2c1[N]C(C(F)(F)F)=C2 + [H]; 96.5

**N#Cc1cccc2cc(C3CC3)[nH]c12**

C-C: [C]#N + [c]1cccc2cc(C3CC3)[nH]c12; 136.4
C-C: N#Cc1cccc2c[c][nH]c12 + [CH]1CC1; 120.6
C-H: N#Cc1[c]ccc2cc(C3CC3)[nH]c12 + [H]; 114.5
C-H: N#Cc1c[c]cc2cc(C3CC3)[nH]c12 + [H]; 113.5
C-H: N#Cc1cc[c]c2cc(C3CC3)[nH]c12 + [H]; 113.0
C-H: N#Cc1cccc2[c]c(C3CC3)[nH]c12 + [H]; 120.1
C-H: N#Cc1cccc2cc([C]3CC3)[nH]c12 + [H]; 95.1
C-H: N#Cc1cccc2cc(C3[CH]C3)[nH]c12 + [H]; 108.2
N-H: N#Cc1cccc2c1[N]C(C1CC1)=C2 + [H]; 92.2

**N#Cc1cccc2cc(CO)[nH]c12**

C-C: [C]#N + OCc1cc2ccc[c]c2[nH]1; 136.4
C-C: N#Cc1cccc2c[c][nH]c12 + [CH2]O; 108.1
C-O: [CH2]c1cc2cccc(C#N)c2[nH]1 + [OH]; 79.0
C-H: N#Cc1[c]ccc2cc(CO)[nH]c12 + [H]; 114.8
C-H: N#Cc1c[c]cc2cc(CO)[nH]c12 + [H]; 113.7
C-H: N#Cc1cc[c]c2cc(CO)[nH]c12 + [H]; 113.3
C-H: N#Cc1cccc2[c]c(CO)[nH]c12 + [H]; 120.2
C-H: N#Cc1cccc2cc([CH]O)[nH]c12 + [H]; 82.0
O-H: N#Cc1cccc2cc(C[O])[nH]c12 + [H]; 105.9
N-H: N#Cc1cccc2c1[N]C(CO)=C2 + [H]; 94.0